Conformers (calculated, gas phase, atoms numbered as in the SMILES, hydrogens last, from a machine-learned potential, ±0.004 eV)

O=C(C[SiH3])CS:

conformer: shape | ΔE (eV)
1: O1-C2-C3-Si4 87°; O1-C2-C5-S6 102°; C2-C5-S6-H14 -61° | 0.000
2: O1-C2-C3-Si4 -108°; O1-C2-C5-S6 81°; C2-C5-S6-H14 -57° | 0.013
3: O1-C2-C3-Si4 84°; O1-C2-C5-S6 -11°; C2-C5-S6-H14 13° | 0.014
4: O1-C2-C3-Si4 61°; O1-C2-C5-S6 -120°; C2-C5-S6-H14 62° | 0.023
5: O1-C2-C3-Si4 -14°; O1-C2-C5-S6 103°; C2-C5-S6-H14 -62° | 0.039

14
O=C(C[SiH3])CS conformer 1, 0.000 eV
O 1.57 0.19 1.23
C 0.65 0.34 0.45
C 0.42 -0.58 -0.71
Si -0.64 -2.05 -0.20
C -0.32 1.49 0.62
S 0.09 2.82 -0.54
H 1.38 -0.96 -1.06
H -0.07 -0.05 -1.53
H -1.92 -1.55 0.35
H 0.05 -2.84 0.82
H -0.92 -2.88 -1.39
H -1.34 1.19 0.37
H -0.28 1.85 1.65
H 1.32 3.04 -0.06

14
O=C(C[SiH3])CS conformer 2, 0.013 eV
O -0.54 2.10 0.26
C -0.12 1.08 -0.25
C -1.03 -0.02 -0.70
Si -0.98 -1.58 0.36
C 1.37 0.87 -0.39
S 2.03 0.28 1.19
H -0.76 -0.32 -1.72
H -2.05 0.36 -0.70
H 0.31 -2.28 0.19
H -2.06 -2.46 -0.12
H -1.20 -1.25 1.78
H 1.85 1.80 -0.67
H 1.61 0.10 -1.12
H 1.59 1.33 1.90

14
O=C(C[SiH3])CS conformer 3, 0.014 eV
O -1.22 1.16 -0.86
C -0.64 0.55 0.01
C -0.67 -0.95 0.08
Si 0.66 -1.68 -1.04
C 0.18 1.24 1.09
S 0.48 2.99 0.79
H -0.50 -1.30 1.10
H -1.64 -1.30 -0.27
H 0.38 -1.33 -2.44
H 1.97 -1.13 -0.64
H 0.67 -3.15 -0.87
H 1.13 0.72 1.19
H -0.36 1.09 2.03
H -0.44 3.07 -0.18

14
O=C(C[SiH3])CS conformer 4, 0.023 eV
O -0.29 -1.31 -1.46
C -0.54 -0.75 -0.42
C 0.47 -0.65 0.69
Si 2.02 0.27 0.15
C -1.89 -0.10 -0.21
S -1.76 1.68 0.11
H 0.05 -0.18 1.58
H 0.78 -1.67 0.95
H 2.76 -0.53 -0.84
H 1.65 1.57 -0.45
H 2.87 0.50 1.33
H -2.36 -0.52 0.69
H -2.52 -0.30 -1.07
H -1.22 2.00 -1.07

O=Cc1cncc(NCS[C@@]2(Cl)C[C@@]2(O)B(O)O)n1:

1: O1-C2-C3-C4 0°; C6-C7-N8-C9 -173°; C7-N8-C9-S10 -157°; N8-C9-S10-C11 70°; C9-S10-C11-Cl12 70°; hydrogen bond O18-H···O15 2.16 Å | 0.000
2: O1-C2-C3-C4 -180°; C6-C7-N8-C9 166°; C7-N8-C9-S10 -67°; N8-C9-S10-C11 -82°; C9-S10-C11-Cl12 74°; hydrogen bond O18-H···O15 2.14 Å | 0.078
3: O1-C2-C3-C4 -1°; C6-C7-N8-C9 -161°; C7-N8-C9-S10 68°; N8-C9-S10-C11 71°; C9-S10-C11-Cl12 -82° | 0.216
4: O1-C2-C3-C4 0°; C6-C7-N8-C9 -27°; C7-N8-C9-S10 -50°; N8-C9-S10-C11 -64°; C9-S10-C11-Cl12 -83° | 0.220
5: O1-C2-C3-C4 0°; C6-C7-N8-C9 -161°; C7-N8-C9-S10 91°; N8-C9-S10-C11 -73°; C9-S10-C11-Cl12 -69° | 0.343

O=Cc1cncc(NCS[C@@]2(Cl)C[C@]2(O)B(O)O)n1:

1: O1-C2-C3-C4 0°; C6-C7-N8-C9 168°; C7-N8-C9-S10 -93°; N8-C9-S10-C11 78°; C9-S10-C11-Cl12 62°; hydrogen bond O18-H···O15 2.17 Å | 0.000
2: O1-C2-C3-C4 171°; C6-C7-N8-C9 -167°; C7-N8-C9-S10 112°; N8-C9-S10-C11 -69°; C9-S10-C11-Cl12 80°; hydrogen bond O17-H···O1 2.12 Å | 0.113
3: O1-C2-C3-C4 179°; C6-C7-N8-C9 162°; C7-N8-C9-S10 -71°; N8-C9-S10-C11 -78°; C9-S10-C11-Cl12 74°; hydrogen bond O15-H···O17 2.26 Å | 0.405

C[S@@](=O)C[C@@H](N=O)C(F)(F)F:

1: C1-S2-C4-C5 -161°; S2-C4-C5-N6 148°; C4-C5-N6-O7 -22°; C4-C5-C8-F9 54° | 0.000
2: C1-S2-C4-C5 -68°; S2-C4-C5-N6 102°; C4-C5-N6-O7 -123°; C4-C5-C8-F9 -55° | 0.033
3: C1-S2-C4-C5 -169°; S2-C4-C5-N6 84°; C4-C5-N6-O7 -134°; C4-C5-C8-F9 -55° | 0.063
4: C1-S2-C4-C5 73°; S2-C4-C5-N6 69°; C4-C5-N6-O7 -117°; C4-C5-C8-F9 -55° | 0.096

17
C[S@@](=O)C[C@@H](N=O)C(F)(F)F conformer 1, 0.000 eV
C -0.57 -2.32 1.41
S -0.50 -0.53 1.45
O 0.73 -0.16 2.19
C -0.06 -0.34 -0.31
C 0.54 1.03 -0.53
N 1.59 1.10 -1.63
O 2.10 0.04 -1.88
C -0.48 2.10 -0.88
F -1.45 2.14 0.04
F 0.07 3.31 -0.95
F -1.06 1.85 -2.06
H -0.83 -2.65 2.41
H -1.33 -2.64 0.70
H 0.41 -2.70 1.13
H 0.70 -1.08 -0.54
H -0.95 -0.51 -0.92
H 1.08 1.36 0.37

17
C[S@@](=O)C[C@@H](N=O)C(F)(F)F conformer 2, 0.033 eV
C -0.59 0.62 2.28
S 1.06 0.19 1.71
O 1.15 -1.29 1.77
C 0.85 0.61 -0.05
C -0.11 -0.34 -0.76
N -1.44 0.35 -0.91
O -2.34 -0.28 -0.42
C 0.37 -0.63 -2.17
F 0.57 0.49 -2.87
F -0.52 -1.37 -2.83
F 1.53 -1.30 -2.15
H -1.31 -0.06 1.83
H -0.58 0.47 3.36
H -0.81 1.66 2.05
H 0.53 1.65 -0.14
H 1.85 0.51 -0.46
H -0.21 -1.28 -0.23

17
C[S@@](=O)C[C@@H](N=O)C(F)(F)F conformer 3, 0.063 eV
C -2.40 -1.27 0.90
S -1.76 0.16 0.02
O -1.79 1.31 0.96
C -0.05 -0.40 -0.03
C 0.84 0.73 -0.50
N 1.19 1.61 0.69
O 1.07 2.78 0.44
C 2.15 0.20 -1.04
F 2.78 -0.58 -0.15
F 1.94 -0.53 -2.14
F 2.98 1.19 -1.37
H -3.46 -1.10 1.05
H -1.89 -1.33 1.86
H -2.24 -2.16 0.31
H 0.01 -1.26 -0.70
H 0.25 -0.71 0.98
H 0.39 1.35 -1.28

17
C[S@@](=O)C[C@@H](N=O)C(F)(F)F conformer 4, 0.096 eV
C -2.33 -0.25 0.46
S -1.17 -1.58 0.13
O -1.75 -2.39 -0.96
C 0.10 -0.56 -0.67
C 0.89 0.32 0.28
N 1.75 -0.57 1.14
O 1.46 -0.50 2.30
C 1.82 1.25 -0.48
F 2.63 0.59 -1.30
F 2.58 1.94 0.37
F 1.12 2.12 -1.21
H -2.57 0.25 -0.47
H -1.92 0.44 1.20
H -3.22 -0.73 0.87
H -0.39 0.02 -1.45
H 0.76 -1.29 -1.15
H 0.26 0.94 0.93

C[S@@](=O)C[C@H](N=O)C(F)(F)F:

1: C1-S2-C4-C5 -80°; S2-C4-C5-N6 -114°; C4-C5-N6-O7 18°; C4-C5-C8-F9 63° | 0.000
2: C1-S2-C4-C5 -168°; S2-C4-C5-N6 -80°; C4-C5-N6-O7 6°; C4-C5-C8-F9 -178° | 0.003
3: C1-S2-C4-C5 -75°; S2-C4-C5-N6 -111°; C4-C5-N6-O7 136°; C4-C5-C8-F9 177° | 0.076
4: C1-S2-C4-C5 93°; S2-C4-C5-N6 -73°; C4-C5-N6-O7 119°; C4-C5-C8-F9 175° | 0.126
5: C1-S2-C4-C5 75°; S2-C4-C5-N6 -157°; C4-C5-N6-O7 98°; C4-C5-C8-F9 -64° | 0.154

17
C[S@@](=O)C[C@H](N=O)C(F)(F)F conformer 1, 0.000 eV
C -2.24 0.28 0.60
S -1.18 1.59 -0.01
O -0.45 2.11 1.17
C 0.02 0.55 -0.91
C 1.02 -0.06 0.04
N 2.45 0.43 -0.14
O 2.55 1.45 -0.76
C 1.09 -1.57 -0.02
F 1.50 -1.98 -1.23
F 1.92 -2.07 0.89
F -0.12 -2.11 0.19
H -3.00 0.76 1.21
H -1.66 -0.42 1.20
H -2.71 -0.23 -0.24
H -0.52 -0.19 -1.50
H 0.53 1.23 -1.58
H 0.81 0.24 1.08

17
C[S@@](=O)C[C@H](N=O)C(F)(F)F conformer 2, 0.003 eV
C -2.11 -1.11 -1.45
S -1.28 0.44 -1.12
O -2.09 1.18 -0.12
C 0.08 -0.30 -0.17
C 0.84 0.80 0.53
N 1.84 1.55 -0.33
O 1.80 1.22 -1.49
C 1.63 0.30 1.73
F 2.25 1.29 2.36
F 2.55 -0.60 1.36
F 0.82 -0.30 2.61
H -1.46 -1.76 -2.04
H -2.37 -1.57 -0.50
H -3.01 -0.87 -2.01
H 0.73 -0.86 -0.84
H -0.37 -0.96 0.57
H 0.16 1.57 0.91

17
C[S@@](=O)C[C@H](N=O)C(F)(F)F conformer 3, 0.076 eV
C -0.18 -1.02 2.08
S -1.50 -0.01 1.39
O -1.18 1.39 1.74
C -1.05 -0.21 -0.36
C 0.17 0.62 -0.71
N -0.27 1.74 -1.63
O 0.22 2.79 -1.34
C 1.20 -0.20 -1.46
F 2.25 0.55 -1.82
F 0.70 -0.74 -2.57
F 1.66 -1.20 -0.69
H -0.28 -0.94 3.16
H -0.32 -2.06 1.77
H 0.78 -0.64 1.76
H -1.91 0.15 -0.93
H -0.93 -1.28 -0.56
H 0.65 1.07 0.16

17
C[S@@](=O)C[C@H](N=O)C(F)(F)F conformer 4, 0.126 eV
C 2.02 1.24 -0.77
S 0.76 1.73 0.42
O 0.30 3.07 0.01
C -0.55 0.58 -0.13
C -0.55 -0.74 0.63
N 0.63 -1.56 0.18
O 1.38 -1.82 1.08
C -1.79 -1.55 0.31
F -1.74 -2.74 0.89
F -2.88 -0.92 0.76
F -1.95 -1.74 -1.00
H 2.30 0.20 -0.63
H 1.62 1.41 -1.77
H 2.87 1.89 -0.59
H -0.48 0.43 -1.20
H -1.46 1.13 0.10
H -0.49 -0.61 1.71

CC(C)(C)c1cccc(CO)c1C(=O)/C=C/n1nnc(N)n1:

1: C1-C2-C5-C6 -132°; C8-C9-C10-O11 -98°; C9-C10-O11-H37 -62°; C9-C12-C13-O14 -86°; C12-C13-C15-C16 0°; hydrogen bond O11-H···O14 2.23 Å | 0.000
2: C1-C2-C5-C6 -152°; C8-C9-C10-O11 99°; C9-C10-O11-H37 63°; C9-C12-C13-O14 69°; C12-C13-C15-C16 174°; hydrogen bond O11-H···O14 2.04 Å | 0.035
3: C1-C2-C5-C6 -165°; C8-C9-C10-O11 100°; C9-C10-O11-H37 64°; C9-C12-C13-O14 73°; C12-C13-C15-C16 6°; hydrogen bond O11-H···O14 2.06 Å | 0.043
4: C1-C2-C5-C6 103°; C8-C9-C10-O11 -143°; C9-C10-O11-H37 52°; C9-C12-C13-O14 -108°; C12-C13-C15-C16 11° | 0.059
5: C1-C2-C5-C6 15°; C8-C9-C10-O11 -91°; C9-C10-O11-H37 55°; C9-C12-C13-O14 103°; C12-C13-C15-C16 179° | 0.092